# Electron affinities of radicals (computed, isolated molecules, 298.15 K, machine-learned potential, ±1.9 kJ/mol)

radical,anion,electron affinity (kJ/mol)
[C]#CC=CCC(C)=O,[C-]#CC=CCC(C)=O,330.0
C#CC=C[CH]C(C)=O,C#CC=C[CH-]C(C)=O,202.2
C#CC=CCC([CH2])=O,C#CC=CCC([CH2-])=O,200.0
[C]#CC=CCC1CC1,[C-]#CC=CCC1CC1,296.0
[C]#CC=CCCC,[C-]#CC=CCCC,293.2
[C]#CC=CCCc1ccccc1,[C-]#CC=CCCc1ccccc1,310.7
[C]#CC=CCN,[C-]#CC=CCN,308.2
C#CC=CC[NH],C#CC=CC[NH-],112.2
[C]#CC=CCOC(C)=O,[C-]#CC=CCOC(C)=O,320.5
C#CC=CCOC([CH2])=O,C#CC=CCOC([CH2-])=O,186.4
[C]#CC=CCSC,[C-]#CC=CCSC,313.5
[C]#CCC=CC(F)(F)F,[C-]#CCC=CC(F)(F)F,320.7
[C]#CCC=CCC(=C)C,[C-]#CCC=CCC(=C)C,288.5
[C]#CCC=CCC(=O)OC,[C-]#CCC=CCC(=O)OC,292.3
C#CCC=C[CH]C(=O)OC,C#CCC=C[CH-]C(=O)OC,172.5
[C]#CCC=CCC1CC1,[C-]#CCC=CCC1CC1,286.1
[C]#CCC=CCC=C,[C-]#CCC=CCC=C,288.3